Calculated heats of reaction (gas phase, 298.15 K, ±1.8 to 4 kJ/mol):

reaction: heat of reaction (kJ/mol), ΔG (kJ/mol)
- CN(CS(C)(=O)=O)c1ccccn1 + ClCl (chlorine) ⇌ CN(CS(=O)(=O)CCl)c1ccccn1 + Cl (hydrogen chloride): -95, -91
- CN(CS(C)(=O)=O)c1ccccn1 + ClCl (chlorine) ⇌ CN(CS(C)(=O)=O)c1cccc(Cl)n1 + Cl (hydrogen chloride): -131, -128
- CN(CS(C)(=O)=O)c1ccccn1 + O[N+](=O)[O-] (nitric acid) ⇌ CN(CS(C)(=O)=O)c1cccc([N+](=O)[O-])n1 + O (water): -126, -119
- CN(CS(C)(=O)=O)c1ccccn1 + ClCl (chlorine) ⇌ CN(CS(C)(=O)=O)c1ccc(Cl)cn1 + Cl (hydrogen chloride): -116, -114
- CC(O)[N+](=O)[O-] + C (methane) ⇌ CC (ethane) + O=[N+]([O-])CO: 35, 31
- CC(O)[N+](=O)[O-] + ClCl (chlorine) ⇌ O=[N+]([O-])C(O)CCl + Cl (hydrogen chloride): -106, -104
- CC(O)[N+](=O)[O-] + ClCl (chlorine) ⇌ CC(O)(Cl)[N+](=O)[O-] + Cl (hydrogen chloride): -122, -118
- CC(O)[N+](=O)[O-] + 3 [H][H] (hydrogen) ⇌ CC(N)O + 2 O (water): -442, -427
- Nc1ccc(COS(=O)(=O)O)cc1 + ClCl (chlorine) ⇌ Nc1ccc(COS(=O)(=O)O)cc1Cl + Cl (hydrogen chloride): -124, -121
- Nc1ccc(COS(=O)(=O)O)cc1 + C (methane) ⇌ COS(=O)(=O)O + Cc1ccc(N)cc1: 29, 14
- Nc1ccc(COS(=O)(=O)O)cc1 + ClCl (chlorine) ⇌ Nc1ccc(COS(=O)(=O)O)c(Cl)c1 + Cl (hydrogen chloride): -118, -115
- Nc1ccc(COS(=O)(=O)O)cc1 + O[N+](=O)[O-] (nitric acid) ⇌ Nc1ccc(COS(=O)(=O)O)cc1[N+](=O)[O-] + O (water): -125, -123